**Enthalpies of isomers, computed (isolated molecules, 298.15 K)**

**C13H25NO2 (±0.011 eV)**

| isomer | relative enthalpy (eV) |
| --- | --- |
| CCO[C@H]1CN[C@H](C(=O)[C@@H](C)CC(C)C)C1 | 0.000 |
| CCO[C@H]1CN[C@H](C(=O)[C@H](C)CC(C)C)C1 | 0.019 |
| CCO[C@H]1CN[C@@H](C(=O)[C@H](C)CC(C)C)C1 | 0.032 |
| CCO[C@H]1CN[C@@H](C(=O)[C@@H](C)CC(C)C)C1 | 0.064 |

**C12H16NOP (±0.011 eV)**

| isomer | relative enthalpy (eV) |
| --- | --- |
| Cc1ccc(/C=N/C(=O)CP(C)C)cc1 | 0.000 |
| Cc1ccc(/C=N\C(=O)CP(C)C)cc1 | 0.155 |

**C9H12O2S2 (±0.02 eV)**

| isomer | relative enthalpy (eV) |
| --- | --- |
| CS(=O)(=O)CSCc1ccccc1 | 0.000 |
| CS(=O)(=O)c1cccc(CCS)c1 | 0.021 |
| CC(=O)CCSSCc1ccco1 | 0.245 |
| OCCSSCOc1ccccc1 | 0.275 |
| OCCCOC(=S)Cc1cccs1 | 0.538 |
| C[S@](=O)[C@@H](CC=O)Cc1cccs1 | 0.930 |
| C[S@](=O)C[C@@H](CC=O)c1cccs1 | 0.938 |
| C[S@](=O)CSCOc1ccccc1 | 1.071 |

**C8H10N6O2S3 (±0.013 eV)**

| isomer | relative enthalpy (eV) |
| --- | --- |
| NS(=O)(=O)[C@H]1Cc2[nH]ncc2[C@H](Sc2nc[nH]n2)S1 | 0.000 |
| NS(=O)(=O)[C@H]1Cc2[nH]ncc2[C@@H](Sc2nc[nH]n2)S1 | 0.012 |

**C11H18O (±0.01 eV)**

| isomer | relative enthalpy (eV) |
| --- | --- |
| C1CC[C@H]2O[C@H]3CCC[C@H]3[C@H]2C1 | 0.000 |
| C1CC[C@H]2O[C@H]3CCC[C@H]3[C@@H]2C1 | 0.173 |
| C1CC[C@H]2O[C@@H]3CCC[C@H]3[C@H]2C1 | 0.507 |
| C1CC[C@H]2O[C@@H]3CCC[C@H]3[C@@H]2C1 | 0.544 |

**C4H7BO3 (±0.016 eV)**

| isomer | relative enthalpy (eV) |
| --- | --- |
| O=C1CC[C@H]1B(O)O | 0.000 |
| CC#CCOB(O)O | 0.023 |
| C#CCCOB(O)O | 0.049 |
| OB(O)[C@H]1C=COC1 | 0.329 |
| C#CCOCB(O)O | 1.750 |